Conformers (computed, isolated molecules, atoms numbered as in the SMILES, hydrogens last, from a machine-learned potential, ±0.1 kcal/mol)

**COc1nc(C)c(/N=C/c2cc(N)c(NN)cc2N)c(C)c1Br**

conformer  shape                                                                                                                               ΔE (kcal/mol)
1          C1-O2-C3-N4 1°; C5-C7-N8-C9 99°; N8-C9-C10-C11 176°; C11-C12-N13-H32 1°; C12-C14-N15-N16 163°; hydrogen bond N19-H···N8 1.97 Å      0.00
2          C1-O2-C3-N4 0°; C5-C7-N8-C9 66°; N8-C9-C10-C11 180°; C11-C12-N13-H32 117°; C12-C14-N15-N16 -165°; hydrogen bond N19-H···N8 1.97 Å   0.26
3          C1-O2-C3-N4 0°; C5-C7-N8-C9 64°; N8-C9-C10-C11 179°; C11-C12-N13-H32 21°; C12-C14-N15-N16 55°; hydrogen bond N19-H···N8 1.99 Å      2.68
4          C1-O2-C3-N4 -1°; C5-C7-N8-C9 114°; N8-C9-C10-C11 -178°; C11-C12-N13-H32 20°; C12-C14-N15-N16 55°; hydrogen bond N19-H···N8 1.99 Å   3.08
5          C1-O2-C3-N4 0°; C5-C7-N8-C9 97°; N8-C9-C10-C11 -178°; C11-C12-N13-H32 -147°; C12-C14-N15-N16 -55°; hydrogen bond N19-H···N8 1.99 Å  3.14

**COc1nc(/C=C/c2nnns2)c(C(C)=O)[nH]1**

conformer  shape                                                                    ΔE (kcal/mol)
1          C1-O2-C3-N4 0°; N4-C5-C6-C7 0°; C6-C7-C8-N9 0°; C5-C13-C14-C15 0°        0.00
2          C1-O2-C3-N4 2°; N4-C5-C6-C7 1°; C6-C7-C8-N9 -180°; C5-C13-C14-C15 0°     0.58
3          C1-O2-C3-N4 0°; N4-C5-C6-C7 0°; C6-C7-C8-N9 -180°; C5-C13-C14-C15 -180°  2.80

**COc1nc(/C=N/O)nc(S(N)(=O)=O)c1COC1CCCC1**

conformer  shape                                                                                                                              ΔE (kcal/mol)
1          C1-O2-C3-N4 -1°; N4-C5-C6-N7 -177°; C6-N7-O8-H27 180°; N9-C10-S11-N12 -22°; C10-S11-N12-H28 51°                                    0.00
2          C1-O2-C3-N4 0°; N4-C5-C6-N7 179°; C6-N7-O8-H27 -179°; N9-C10-S11-N12 109°; C10-S11-N12-H28 -74°; hydrogen bond N12-H···O17 2.02 Å  1.45
3          C1-O2-C3-N4 1°; N4-C5-C6-N7 177°; C6-N7-O8-H27 -180°; N9-C10-S11-N12 41°; C10-S11-N12-H28 -78°                                     2.40
4          C1-O2-C3-N4 -1°; N4-C5-C6-N7 -1°; C6-N7-O8-H27 -180°; N9-C10-S11-N12 -42°; C10-S11-N12-H28 -141°                                   2.86
5          C1-O2-C3-N4 -2°; N4-C5-C6-N7 -177°; C6-N7-O8-H27 180°; N9-C10-S11-N12 -41°; C10-S11-N12-H28 79°                                    3.33

**COc1nc(/C=N\O)nc(S(N)(=O)=O)c1COC1CCCC1**

conformer  shape                                                                                                                                                          ΔE (kcal/mol)
1          C1-O2-C3-N4 -1°; N4-C5-C6-N7 -175°; C6-N7-O8-H27 -1°; N9-C10-S11-N12 -33°; C10-S11-N12-H28 -117°; hydrogen bond O8-H···N9 1.74 Å                               0.00
2          C1-O2-C3-N4 0°; N4-C5-C6-N7 0°; C6-N7-O8-H27 0°; N9-C10-S11-N12 104°; C10-S11-N12-H28 -141°; hydrogen bond O8-H···N4 1.76 Å; hydrogen bond N12-H···O17 2.18 Å  0.75
3          C1-O2-C3-N4 -1°; N4-C5-C6-N7 178°; C6-N7-O8-H27 1°; N9-C10-S11-N12 9°; C10-S11-N12-H28 111°; hydrogen bond O8-H···N9 1.74 Å                                    1.25
4          C1-O2-C3-N4 0°; N4-C5-C6-N7 4°; C6-N7-O8-H27 180°; N9-C10-S11-N12 99°; C10-S11-N12-H28 -73°; hydrogen bond N12-H···O17 2.05 Å                                  1.33
5          C1-O2-C3-N4 0°; N4-C5-C6-N7 -177°; C6-N7-O8-H27 -1°; N9-C10-S11-N12 -32°; C10-S11-N12-H28 107°; hydrogen bond O8-H···N9 1.74 Å                                 1.61

**COc1nc(CCO)ncc1NC(=O)c1cccc2nccnc12**

conformer  shape                                                                                                                                                          ΔE (kcal/mol)
1          C1-O2-C3-N4 0°; N4-C5-C6-C7 -161°; C5-C6-C7-O8 -67°; C6-C7-O8-H32 61°; C10-C11-N12-C13 -1°; hydrogen bond O8-H···N9 2.07 Å; hydrogen bond N12-H···N23 1.87 Å   0.00
2          C1-O2-C3-N4 2°; N4-C5-C6-C7 -45°; C5-C6-C7-O8 70°; C6-C7-O8-H32 -48°; C10-C11-N12-C13 -4°; hydrogen bond O8-H···N4 2.02 Å; hydrogen bond N12-H···N23 1.87 Å    0.95
3          C1-O2-C3-N4 0°; N4-C5-C6-C7 80°; C5-C6-C7-O8 -178°; C6-C7-O8-H32 -66°; C10-C11-N12-C13 0°; hydrogen bond N12-H···N23 1.87 Å                                    3.40
4          C1-O2-C3-N4 -5°; N4-C5-C6-C7 160°; C5-C6-C7-O8 67°; C6-C7-O8-H32 -60°; C10-C11-N12-C13 119°; hydrogen bond O8-H···N9 2.05 Å; hydrogen bond N12-H···N23 1.89 Å  4.16

**COc1nc(CCO)oc1N(C)c1c(NC(C)=O)c[nH]c1N**

conformer  shape                                                                                                                        ΔE (kcal/mol)
1          C1-O2-C3-N4 29°; N4-C5-C6-C7 14°; C5-C6-C7-O8 -63°; C6-C7-O8-H30 62°; O9-C10-N11-C12 -133°; hydrogen bond O8-H···N4 2.12 Å   0.00
2          C1-O2-C3-N4 -59°; N4-C5-C6-C7 -135°; C5-C6-C7-O8 59°; C6-C7-O8-H30 -83°; O9-C10-N11-C12 1°; hydrogen bond O8-H···O18 1.95 Å  1.22
3          C1-O2-C3-N4 75°; N4-C5-C6-C7 120°; C5-C6-C7-O8 -53°; C6-C7-O8-H30 -55°; O9-C10-N11-C12 75°                                   2.55
4          C1-O2-C3-N4 70°; N4-C5-C6-C7 98°; C5-C6-C7-O8 178°; C6-C7-O8-H30 69°; O9-C10-N11-C12 79°                                     2.78
5          C1-O2-C3-N4 -17°; N4-C5-C6-C7 108°; C5-C6-C7-O8 179°; C6-C7-O8-H30 180°; O9-C10-N11-C12 134°                                 3.25